# Geometry (computed, gas phase, Å, at the energy minimum)

## CC(C)c1cccc(Oc2cc3cnccc3cc2C(=O)O)c1, C19H17NO3

Rotational constants (GHz): 0.369, 0.156, 0.126

40
CC(C)c1cccc(Oc2cc3cnccc3cc2C(=O)O)c1 C19H17NO3
C 4.28 1.64 2.61
C 4.85 0.45 3.00
O -0.73 1.45 0.15
O 1.11 5.09 0.73
H 0.66 -0.66 1.01
H -2.82 -3.26 -2.39
H -0.92 -0.00 -1.97
C 1.12 2.73 0.95
C 3.09 -0.79 2.22
O -0.69 4.06 -0.02
H -4.03 -1.26 -3.25
H 2.63 -1.76 2.07
C 2.35 2.79 1.55
C -0.88 -2.70 -3.09
H -3.44 -2.99 -0.20
H -3.12 -2.06 -4.54
H -0.33 -3.30 -2.36
C -2.20 -1.60 -1.25
H -0.30 -1.81 -3.31
C 1.13 0.30 1.16
C 2.40 0.37 1.78
H 2.80 3.76 1.68
H -1.01 3.15 -0.09
H 4.79 2.57 2.79
C 3.02 1.62 1.98
C -2.10 -0.21 1.20
C -2.83 -1.39 1.09
H -2.51 -0.58 -3.82
H -0.96 -3.28 -4.01
C 0.51 1.46 0.76
C -3.03 -1.51 -3.60
N 4.26 -0.76 2.81
C 0.52 4.06 0.55
C -1.43 0.25 0.08
C -2.87 -2.08 -0.12
H 5.81 0.43 3.49
C -2.27 -2.33 -2.57
C -1.46 -0.42 -1.13
H -3.36 -1.77 1.94
H -2.05 0.34 2.13

## CC(C)c1cccc(Oc2ccc(S(N)(=O)=O)cc2)c1, C15H17NO3S

Rotational constants (GHz): 0.658, 0.131, 0.121

37
CC(C)c1cccc(Oc2ccc(S(N)(=O)=O)cc2)c1 C15H17NO3S
O -1.69 2.26 5.63
C -0.41 0.26 3.84
C 3.03 -0.06 -0.61
H -0.50 -3.05 -2.67
H 4.21 0.63 -2.26
H 0.54 -0.91 -4.58
H -1.15 2.69 1.59
H 0.39 1.33 0.20
C 1.83 -0.65 -0.26
C 0.45 -0.51 3.07
C -0.09 -2.71 -3.62
H -0.03 -1.49 -0.88
O -2.26 3.62 3.61
N -3.53 1.54 4.16
C 0.72 -0.12 1.75
H 3.74 0.21 0.15
H 0.92 -1.39 3.46
H -1.90 -0.74 -4.20
C 3.28 0.17 -1.96
O 1.59 -0.93 1.08
H 2.55 -0.02 -3.97
C 0.89 -1.03 -1.21
C -1.20 -0.47 -3.41
H 0.85 -3.24 -3.78
H -4.20 2.05 3.59
C 2.34 -0.20 -2.92
H -0.63 -0.02 4.86
C -0.71 1.79 1.99
C 0.13 -1.20 -3.61
H -3.88 1.32 5.08
H -1.06 0.61 -3.43
C 0.16 1.03 1.21
H -1.65 -0.73 -2.46
C 1.14 -0.80 -2.56
S -2.10 2.36 4.26
C -1.00 1.40 3.29
H -0.78 -2.99 -4.41